Relaxed molecules: calculated positions (Å); atoms in the order of the SMILES, hydrogens last

atom	x (Å)	y (Å)	z (Å)
C1	-0.200	4.447	0.684
C2	0.156	3.189	0.430
C3	-0.808	2.057	0.290
C4	-0.753	1.062	1.433
N5	-0.206	1.262	2.565
C6	-1.402	-0.273	1.168
C7	-0.552	-1.116	0.250
C8	-1.035	-1.561	-0.979
C9	-0.243	-2.331	-1.821
C10	1.042	-2.643	-1.414
N11	1.889	-3.456	-2.296
O12	1.404	-3.838	-3.351
O13	3.026	-3.699	-1.922
C14	1.558	-2.214	-0.199
C15	0.751	-1.449	0.629
H16	-1.241	4.722	0.792
H17	0.534	5.232	0.782
H18	1.208	2.942	0.331
H19	-0.622	1.513	-0.641
H20	-1.832	2.437	0.226
H21	0.199	2.199	2.598
H22	-1.535	-0.776	2.125
H23	-2.384	-0.124	0.716
H24	-2.043	-1.309	-1.281
H25	-0.605	-2.687	-2.773
H26	2.565	-2.483	0.078
H27	1.130	-1.101	1.581

Bonds of each atom but hydrogen, with their lengths:
C1: C2 1.332, H16 1.082, H17 1.079
C2: C1 1.332, C3 1.493, H18 1.085
C3: C2 1.493, C4 1.516, H19 1.094, H20 1.094
C4: C3 1.516, N5 1.273, C6 1.508
N5: C4 1.273, H21 1.021
C6: C4 1.508, C7 1.509, H22 1.089, H23 1.091
C7: C6 1.509, C8 1.393, C15 1.397
C8: C7 1.393, C9 1.389, H24 1.082
C9: C8 1.389, C10 1.384, H25 1.079
C10: C9 1.384, N11 1.468, C14 1.388
N11: C10 1.468, O12 1.222, O13 1.221
O12: N11 1.222
O13: N11 1.221
C14: C10 1.388, C15 1.386, H26 1.078
C15: C7 1.397, C14 1.386, H27 1.082

Double bonds: C1=C2, C4=N5, N11=O12
Aromatic bonds: C7:C8, C7:C15, C8:C9, C9:C10, C10:C14, C14:C15

SMILES: C=CCC(=N)Cc1ccc([N+](=O)[O-])cc1

atom	x (Å)	y (Å)	z (Å)
C1	-0.541	0.556	3.745
C2	-0.831	-0.782	3.493
C3	-1.014	-1.222	2.189
C4	-0.888	-0.334	1.120
C5	-1.112	-0.823	-0.264
N6	-2.161	-1.644	-0.411
C7	-2.472	-2.075	-1.631
C8	-1.774	-1.708	-2.773
C9	-0.667	-0.889	-2.619
C10	-0.300	-0.444	-1.350
C11	0.941	0.350	-1.209
C12	1.940	-0.004	-0.303
C13	3.103	0.751	-0.252
N14	3.336	1.819	-1.022
C15	2.377	2.151	-1.887
C16	1.180	1.457	-2.020
C17	-0.604	1.008	1.379
C18	-0.435	1.451	2.685
H19	-0.403	0.900	4.760
H20	-0.922	-1.479	4.313
H21	-1.261	-2.254	1.985
H22	-3.324	-2.740	-1.694
H23	-2.075	-2.071	-3.744
H24	-0.061	-0.614	-3.473
H25	1.816	-0.853	0.353
H26	3.891	0.487	0.441
H27	2.572	3.018	-2.505
H28	0.438	1.785	-2.737
H29	-0.525	1.710	0.561
H30	-0.224	2.493	2.875

Bonds of each atom but hydrogen, with their lengths:
C1: C2 1.392, C18 1.391, H19 1.081
C2: C1 1.392, C3 1.388, H20 1.080
C3: C2 1.388, C4 1.395, H21 1.081
C4: C3 1.395, C5 1.485, C17 1.396
C5: C4 1.485, N6 1.340, C10 1.408
N6: C5 1.340, C7 1.331
C7: N6 1.331, C8 1.388, H22 1.083
C8: C7 1.388, C9 1.386, H23 1.079
C9: C8 1.386, C10 1.394, H24 1.083
C10: C5 1.408, C9 1.394, C11 1.480
C11: C10 1.480, C12 1.394, C16 1.393
C12: C11 1.394, C13 1.388, H25 1.080
C13: C12 1.388, N14 1.337, H26 1.082
N14: C13 1.337, C15 1.333
C15: N14 1.333, C16 1.390, H27 1.082
C16: C11 1.393, C15 1.390, H28 1.083
C17: C4 1.396, C18 1.389, H29 1.081
C18: C1 1.391, C17 1.389, H30 1.080

Aromatic bonds: C1:C2, C1:C18, C2:C3, C3:C4, C4:C17, C5:N6, C5:C10, N6:C7, C7:C8, C8:C9, C9:C10, C11:C12, C11:C16, C12:C13, C13:N14, N14:C15, C15:C16, C17:C18

SMILES: c1ccc(-c2ncccc2-c2ccncc2)cc1